**Enthalpies of isomers of C8H10O3S (calculated, gas phase, 298.15 K, machine-learned potential, ±0.5 kcal/mol)**

isomer: ΔH relative to the lowest isomer listed (kcal/mol)
C=C/C=C(/C(=O)[S@@](C)=O)[C@H]1CO1: 73.1
CC#CC(=O)CCC(=O)[S@@](C)=O: 56.3
C=C/C=C(\C=C)C(=O)S(C)(=O)=O: 47.8
C=C(C)c1ccc(S(C)(=O)=O)o1: 30.3
COc1ccc(S(C)(=O)=O)cc1: 13.3
C=C/C=C(\SC)C(=O)OC(C)=O: 11.2
C=C/C=C(\OC(C)=O)C(=O)SC: 10.8
C=C/C=C(\SC)C(=O)CC(=O)O: 10.0
COS(=O)(=O)c1cccc(C)c1: 4.0
CCOS(=O)(=O)c1ccccc1: 3.5
CS(=O)(=O)[C@@H](O)c1ccccc1: 3.4
Cc1cccc(OS(C)(=O)=O)c1: 0.0